## Calculated vibrations (gas phase, harmonic)

### CCc1cccc(NCOC(F)(F)F)c1, C10H12F3NO

Vibrational wavenumbers, cm⁻¹: 25, 26, 33, 44, 106, 132, 149, 210, 230, 272, 314, 348, 382, 436, 455, 464, 491, 528, 547, 596, 607, 629, 656, 695, 710, 734, 790, 799, 829, 874, 893, 913, 984, 990, 1001, 1014, 1073, 1092, 1111, 1116, 1159, 1179, 1186, 1212, 1249, 1275, 1297, 1320, 1330, 1352, 1357, 1369, 1413, 1442, 1482, 1496, 1504, 1513, 1515, 1519, 1560, 1647, 1661, 3037, 3044, 3085, 3108, 3117, 3119, 3172, 3173, 3181, 3187, 3200, 3625
Zero-point energy: 5.789 eV
Entropy at 298.15 K (vibrations below 60 cm^-1 counted as 60): 499.6 J/(mol K)
Rotational constants (GHz): 0.989, 0.318, 0.272

### CCc1cccc(Nc2ccncn2)c1, C12H13N3

Vibrational wavenumbers, cm⁻¹: 20, 33, 45, 78, 141, 181, 222, 237, 294, 317, 324, 381, 402, 460, 475, 518, 553, 595, 611, 659, 700, 713, 747, 788, 792, 808, 839, 884, 903, 916, 955, 984, 989, 999, 1011, 1018, 1020, 1077, 1092, 1096, 1120, 1184, 1194, 1199, 1221, 1270, 1287, 1312, 1342, 1343, 1362, 1374, 1412, 1427, 1461, 1491, 1496, 1504, 1514, 1522, 1567, 1614, 1631, 1643, 1661, 3037, 3046, 3087, 3117, 3121, 3176, 3178, 3184, 3185, 3185, 3203, 3231, 3621
Zero-point energy: 6.286 eV
Entropy at 298.15 K (vibrations below 60 cm^-1 counted as 60): 476.0 J/(mol K)
Rotational constants (GHz): 1.172, 0.337, 0.274

### CCc1cccc(Nc2nsc(C(C)C)n2)c1, C13H17N3S

Vibrational wavenumbers, cm⁻¹: 19, 21, 33, 40, 82, 118, 130, 143, 214, 218, 229, 257, 273, 284, 289, 314, 342, 351, 393, 437, 460, 492, 526, 594, 620, 627, 645, 710, 718, 734, 748, 779, 790, 796, 870, 888, 898, 914, 939, 943, 980, 980, 1007, 1014, 1047, 1081, 1093, 1117, 1122, 1132, 1136, 1187, 1202, 1214, 1258, 1279, 1300, 1342, 1343, 1353, 1365, 1401, 1401, 1411, 1419, 1477, 1493, 1496, 1498, 1502, 1503, 1508, 1515, 1518, 1526, 1588, 1598, 1647, 1658, 3036, 3041, 3042, 3043, 3043, 3084, 3116, 3119, 3121, 3123, 3127, 3131, 3167, 3177, 3199, 3227, 3641
Zero-point energy: 7.689 eV
Entropy at 298.15 K (vibrations below 60 cm^-1 counted as 60): 551.5 J/(mol K)
Rotational constants (GHz): 0.977, 0.187, 0.165

### CCc1cccc(O)c1/C=N/O, C9H11NO2

Vibrational wavenumbers, cm⁻¹: 80, 84, 130, 159, 186, 214, 225, 287, 329, 364, 388, 421, 424, 506, 533, 549, 574, 636, 699, 744, 756, 794, 814, 870, 899, 950, 976, 988, 1001, 1039, 1082, 1094, 1116, 1181, 1218, 1255, 1284, 1304, 1313, 1346, 1366, 1416, 1421, 1457, 1500, 1503, 1507, 1521, 1541, 1622, 1663, 1675, 3040, 3051, 3088, 3118, 3121, 3157, 3181, 3196, 3213, 3510, 3840
Zero-point energy: 5.116 eV
Entropy at 298.15 K (vibrations below 60 cm^-1 counted as 60): 432.3 J/(mol K)
Rotational constants (GHz): 1.141, 0.842, 0.507

### CCc1cccc(O)c1/C=N\O, C9H11NO2

Vibrational wavenumbers, cm⁻¹: 74, 82, 89, 166, 212, 229, 264, 275, 334, 365, 459, 461, 481, 511, 530, 598, 618, 627, 638, 740, 778, 796, 810, 853, 901, 903, 927, 957, 990, 1026, 1082, 1094, 1114, 1181, 1198, 1249, 1282, 1296, 1325, 1344, 1364, 1368, 1400, 1415, 1497, 1501, 1505, 1514, 1523, 1625, 1658, 1694, 3040, 3045, 3086, 3120, 3122, 3171, 3180, 3196, 3213, 3638, 3836
Zero-point energy: 5.119 eV
Entropy at 298.15 K (vibrations below 60 cm^-1 counted as 60): 430.1 J/(mol K)
Rotational constants (GHz): 1.124, 0.980, 0.573

### CCc1cccc(OC(=O)c2nnno2)c1, C10H9N3O3

Vibrational wavenumbers, cm⁻¹: 20, 27, 39, 47, 70, 127, 167, 199, 226, 267, 300, 322, 328, 430, 460, 488, 520, 588, 620, 647, 695, 706, 722, 742, 793, 798, 806, 858, 897, 914, 926, 964, 992, 999, 1020, 1044, 1071, 1074, 1093, 1117, 1160, 1180, 1231, 1271, 1273, 1328, 1342, 1361, 1401, 1415, 1416, 1481, 1496, 1505, 1515, 1528, 1571, 1639, 1660, 1821, 3039, 3048, 3088, 3120, 3122, 3179, 3199, 3201, 3218
Zero-point energy: 5.017 eV
Entropy at 298.15 K (vibrations below 60 cm^-1 counted as 60): 500.4 J/(mol K)
Rotational constants (GHz): 1.376, 0.244, 0.217